Vibrations, computed (gas phase, harmonic):

C/N=C(\Cc1ccc(C(F)(F)F)cc1)C1CCC1, C14H16F3N

Frequencies (harmonic, cm-1): 4, 12, 31, 37, 64, 82, 86, 122, 159, 164, 210, 234, 272, 310, 348, 359, 387, 410, 413, 452, 500, 518, 581, 586, 602, 641, 651, 710, 730, 760, 777, 790, 832, 853, 859, 884, 916, 939, 946, 965, 980, 995, 1008, 1038, 1051, 1076, 1092, 1106, 1130, 1135, 1156, 1177, 1179, 1205, 1206, 1209, 1218, 1235, 1256, 1258, 1264, 1280, 1284, 1297, 1339, 1355, 1360, 1401, 1436, 1449, 1478, 1484, 1492, 1498, 1518, 1527, 1559, 1628, 1668, 1718, 3014, 3038, 3047, 3055, 3068, 3081, 3082, 3092, 3114, 3127, 3127, 3144, 3180, 3182, 3205, 3214
Zero-point energy: 172.6 kcal/mol
Entropy at 298.15 K (vibrations below 60 cm^-1 counted as 60): 562.1 J/(mol K)
Rotational constants (GHz): 0.836, 0.174, 0.165

COc1cnc(NO)s1, C4H6N2O2S

Frequencies (harmonic, cm-1): 57, 87, 147, 196, 230, 255, 342, 389, 414, 458, 535, 572, 627, 671, 721, 766, 801, 874, 1043, 1053, 1180, 1184, 1218, 1258, 1300, 1338, 1389, 1444, 1474, 1501, 1516, 1586, 1595, 3027, 3098, 3170, 3249, 3511, 3824
Zero-point energy: 68.8 kcal/mol
Entropy at 298.15 K (vibrations below 60 cm^-1 counted as 60): 392.5 J/(mol K)
Rotational constants (GHz): 4.148, 0.838, 0.709

C(=N/c1ccncn1)/[C@H]1SC[C@H]2CC[C@@H]2S1, C11H13N3S2

Frequencies (harmonic, cm-1): 16, 48, 56, 97, 109, 166, 208, 230, 269, 283, 294, 316, 350, 377, 422, 447, 471, 515, 567, 591, 631, 684, 700, 726, 746, 786, 815, 832, 837, 872, 883, 904, 942, 951, 980, 995, 1005, 1019, 1028, 1044, 1075, 1086, 1091, 1153, 1170, 1185, 1203, 1208, 1215, 1228, 1242, 1255, 1259, 1266, 1276, 1291, 1327, 1331, 1407, 1410, 1423, 1476, 1490, 1498, 1508, 1595, 1625, 1699, 3017, 3039, 3059, 3068, 3076, 3097, 3104, 3122, 3132, 3145, 3182, 3188, 3224
Zero-point energy: 143.9 kcal/mol
Entropy at 298.15 K (vibrations below 60 cm^-1 counted as 60): 495.9 J/(mol K)
Rotational constants (GHz): 1.134, 0.245, 0.230

C(=N/c1ccncn1)/[C@H]1SC[C@@H]2CC[C@@H]2S1, C11H13N3S2

Frequencies (harmonic, cm-1): 11, 26, 39, 75, 101, 135, 176, 192, 259, 279, 297, 338, 369, 375, 381, 454, 507, 515, 590, 624, 645, 684, 692, 748, 769, 774, 791, 810, 837, 864, 875, 891, 957, 960, 974, 982, 995, 1003, 1020, 1052, 1086, 1089, 1098, 1126, 1173, 1183, 1185, 1212, 1223, 1237, 1259, 1265, 1268, 1269, 1278, 1285, 1302, 1326, 1369, 1411, 1426, 1465, 1481, 1497, 1500, 1592, 1624, 1709, 3063, 3065, 3070, 3074, 3098, 3119, 3121, 3124, 3131, 3139, 3182, 3189, 3222
Zero-point energy: 143.8 kcal/mol
Entropy at 298.15 K (vibrations below 60 cm^-1 counted as 60): 503.0 J/(mol K)
Rotational constants (GHz): 1.119, 0.224, 0.212

C(=N\c1ccncn1)/[C@H]1SC[C@H]2CC[C@H]2S1, C11H13N3S2

Frequencies (harmonic, cm-1): 25, 28, 38, 73, 89, 116, 196, 199, 250, 271, 294, 313, 349, 363, 381, 402, 478, 517, 566, 619, 627, 684, 717, 733, 758, 781, 801, 812, 867, 873, 896, 898, 952, 970, 982, 991, 999, 1012, 1021, 1043, 1084, 1085, 1129, 1149, 1156, 1185, 1202, 1213, 1226, 1235, 1249, 1255, 1266, 1278, 1286, 1292, 1297, 1332, 1375, 1377, 1420, 1467, 1483, 1496, 1502, 1599, 1625, 1689, 3057, 3068, 3074, 3077, 3088, 3089, 3100, 3113, 3123, 3141, 3182, 3191, 3227
Zero-point energy: 143.6 kcal/mol
Entropy at 298.15 K (vibrations below 60 cm^-1 counted as 60): 508.1 J/(mol K)
Rotational constants (GHz): 1.450, 0.174, 0.165

CS/C=N/OC(=O)CCC#N, C6H8N2O2S

Frequencies (harmonic, cm-1): 25, 34, 53, 62, 98, 121, 175, 213, 214, 250, 308, 315, 366, 394, 507, 552, 576, 715, 735, 787, 866, 917, 939, 958, 984, 989, 1018, 1045, 1081, 1173, 1198, 1307, 1315, 1320, 1363, 1413, 1466, 1473, 1480, 1482, 1609, 1833, 2300, 3064, 3071, 3086, 3113, 3136, 3144, 3165, 3168
Zero-point energy: 87.2 kcal/mol
Entropy at 298.15 K (vibrations below 60 cm^-1 counted as 60): 475.2 J/(mol K)
Rotational constants (GHz): 4.363, 0.283, 0.267